## Calculated geometry and vibrations (isolated molecules, Å, at the energy minimum)

### C=C[C@H](S/C=C\C(C)C)[C@@H]1CO1, C10H16OS

28
C10H16OS
H 1.83 -2.14 1.94
H 0.40 2.85 -3.03
H -1.11 1.98 -3.65
C -0.43 -1.63 0.46
H -0.78 4.03 2.57
C 0.05 2.24 -0.38
H 0.86 -3.61 1.85
H 0.20 2.47 2.46
C -0.77 1.88 -1.57
H 0.91 2.84 -0.72
H 1.29 -4.07 -1.23
H -1.31 -2.22 0.71
O -1.67 2.46 1.44
H 1.46 -1.71 -0.46
H -1.65 1.28 -1.38
H -1.14 4.00 0.11
H -0.26 -4.23 -0.41
C 0.41 -3.53 -0.90
C 0.79 -2.40 0.05
C 1.51 -2.95 1.28
H -0.10 -3.14 -1.79
C -0.53 -0.30 0.59
H 2.39 -3.52 0.98
H -1.45 0.17 0.92
C -0.48 2.26 -2.82
C -0.54 3.13 2.02
C -0.74 3.11 0.58
S 0.84 0.78 0.37

Harmonic vibrations (cm^-1): 17, 28, 52, 70, 89, 117, 139, 208, 232, 236, 252, 262, 307, 348, 363, 388, 442, 505, 552, 615, 671, 718, 753, 772, 832, 868, 899, 933, 933, 939, 960, 974, 980, 986, 1015, 1080, 1101, 1135, 1140, 1163, 1168, 1179, 1199, 1244, 1249, 1279, 1310, 1322, 1327, 1354, 1385, 1401, 1420, 1428, 1460, 1493, 1497, 1508, 1515, 1523, 1655, 1686, 3026, 3027, 3041, 3049, 3098, 3104, 3112, 3113, 3115, 3120, 3132, 3144, 3168, 3199, 3221, 3238
Zero-point energy: 149.5 kcal/mol
Entropy at 298.15 K (vibrations below 60 cm^-1 counted as 60): 501.5 J/(mol K)
Rotational constants (GHz): 1.271, 0.447, 0.377

### C[SiH2]Cc1ccc(F)cc1, C8H11FSi

21
C8H11FSi
C -1.40 -0.81 -0.73
H -0.17 1.94 0.79
C -2.57 -0.35 1.29
H 3.58 -0.49 0.88
F -3.54 -0.67 2.17
H 3.15 0.02 -2.05
C 2.65 0.03 0.65
C -2.40 -1.15 0.17
Si 2.09 -0.34 -1.08
H -3.04 -2.00 0.02
C 0.53 0.63 -1.49
H 1.90 -0.28 1.38
C -0.58 0.30 -0.53
H -1.26 -1.42 -1.61
H 2.83 1.10 0.78
H 0.76 1.69 -1.46
H -1.95 1.35 2.42
C -1.78 0.76 1.53
C -0.79 1.08 0.61
H 0.23 0.39 -2.52
H 1.79 -1.78 -1.22

Harmonic vibrations (cm^-1): 34, 56, 83, 152, 166, 220, 311, 361, 419, 424, 441, 497, 529, 604, 637, 649, 689, 720, 768, 780, 827, 844, 850, 860, 894, 922, 954, 968, 973, 1035, 1093, 1136, 1175, 1189, 1241, 1264, 1293, 1316, 1334, 1447, 1455, 1467, 1468, 1550, 1641, 1658, 2228, 2232, 3035, 3040, 3092, 3119, 3126, 3177, 3178, 3213, 3214
Zero-point energy: 103.0 kcal/mol
Entropy at 298.15 K (vibrations below 60 cm^-1 counted as 60): 425.2 J/(mol K)
Rotational constants (GHz): 2.534, 0.578, 0.539